Computed geometry of C#CC1=CCCC1, C7H8 (isolated molecules, Å, at the energy minimum)

15
C#CC1=CCCC1
H 0.4804 -0.0281 1.9446
C 0.7181 -0.0621 0.8824
H 2.0028 1.6211 0.2849
H 1.1317 1.0352 -1.8900
C -0.6196 0.1358 -1.0508
H -0.0973 2.2050 -1.4483
H 0.4014 2.0692 0.8568
C 0.3650 1.2661 -1.1448
C -1.1505 -1.7677 0.4219
H 1.5865 -0.7151 0.7665
C -1.7323 -2.7654 0.7766
C -0.4314 -0.5961 0.0568
C 0.9545 1.3311 0.2767
H -1.3566 -0.0880 -1.8083
H -2.2528 -3.6410 1.0750

Rotational constants (GHz): 7.288, 1.795, 1.489